Bond dissociation enthalpy by substituent, computed (isolated molecules, 298.15 K, machine-learned potential, ±2 kJ/mol)

substituent: molecule, product, bond dissociation enthalpy (kJ/mol)
4-methoxyphenyl: COc1ccc(CO[SiH2]CF)cc1, COc1ccc(CO[SiH]CF)cc1 + [H], 392
methylsulfonyl: CS(=O)(=O)CO[SiH2]CF, CS(=O)(=O)CO[SiH]CF + [H], 392
H: CO[SiH2]CF, CO[SiH]CF + [H], 392
amino: NCO[SiH2]CF, NCO[SiH]CF + [H], 393
isopropenyl: C=C(C)CO[SiH2]CF, C=C(C)CO[SiH]CF + [H], 391
cyano: N#CCO[SiH2]CF, N#CCO[SiH]CF + [H], 392
carboxymethyl: O=C(O)CCO[SiH2]CF, O=C(O)CCO[SiH]CF + [H], 389